Proton affinities (computed, gas phase, 298.15 K, ±2 kJ/mol)

CN(C)C1NC(=O)C1OC(F)(F)F:

ion formed: atom; proton affinity (kJ/mol)
- C[NH+](C)C1NC(=O)C1OC(F)(F)F: N; 910
- CN(C)C1NC(=[OH+])C1OC(F)(F)F: O; 854

COC(=O)C1C(=O)NC1C#N:

- COC(=O)C1C(=[OH+])NC1C#N: O; 815
- COC(=[OH+])C1C(=O)NC1C#N: O; 808
- COC(=O)C1C(=O)NC1C#[NH+]: N; 784

COC(=O)C1CC(=O)N1:

- COC(=O)C1CC(=[OH+])N1: O; 854
- COC(=[OH+])C1CC(=O)N1: O; 821
- C[OH+]C(=O)C1CC(=O)N1: O; 743

COC(=O)C1CNC1=O:

- COC(=O)C1CNC1=[OH+]: O; 864
- COC(=[OH+])C1CNC1=O: O; 844